**Conformers (calculated, isolated molecules, atoms numbered as in the SMILES, hydrogens last, ±0.1 kcal/mol)**

C[C@H](c1ccccc1)[C@@H]1CNCC[C@H]1C(N)=O:

conformer	shape	relative energy (kcal/mol)
1	C1-C2-C3-C4 159°; C1-C2-C9-C10 61°; C13-C14-C15-N16 -105°; C14-C15-N16-H36 3°; C2 on C9 equatorial; C15 on C14 equatorial	0.00
2	C1-C2-C3-C4 -24°; C1-C2-C9-C10 57°; C13-C14-C15-N16 -108°; C14-C15-N16-H36 4°; C2 on C9 equatorial; C15 on C14 equatorial	0.06
3	C1-C2-C3-C4 117°; C1-C2-C9-C10 -67°; C13-C14-C15-N16 -106°; C14-C15-N16-H36 -29°; C2 on C9 equatorial; C15 on C14 equatorial	0.18
4	C1-C2-C3-C4 127°; C1-C2-C9-C10 -167°; C13-C14-C15-N16 62°; C14-C15-N16-H36 0°; C2 on C9 equatorial; C15 on C14 equatorial	0.81
5	C1-C2-C3-C4 -62°; C1-C2-C9-C10 -36°; C13-C14-C15-N16 63°; C14-C15-N16-H36 167°; C2 on C9 equatorial; C15 on C14 equatorial	0.84

C[C@H](c1ccccc1)[C@@H]1CNCC[C@@H]1C(N)=O:

conformer	shape	relative energy (kcal/mol)
1	C1-C2-C3-C4 -63°; C1-C2-C9-C10 -60°; C13-C14-C15-N16 93°; C14-C15-N16-H36 175°; C2 on C9 equatorial; C15 on C14 axial	0.00
2	C1-C2-C3-C4 -61°; C1-C2-C9-C10 -72°; C13-C14-C15-N16 -6°; C14-C15-N16-H36 -26°; C2 on C9 axial; C15 on C14 equatorial	0.85
3	C1-C2-C3-C4 -61°; C1-C2-C9-C10 -35°; C13-C14-C15-N16 168°; C14-C15-N16-H36 24°; C2 on C9 axial; C15 on C14 equatorial	0.94
4	C1-C2-C3-C4 -62°; C1-C2-C9-C10 -71°; C13-C14-C15-N16 -5°; C14-C15-N16-H36 -25°; C2 on C9 axial; C15 on C14 equatorial	2.07

CC[C@H](N)[P@](C[N+](=O)[O-])c1ccns1:

conformer	shape	relative energy (kcal/mol)
1	C1-C2-C3-N4 -62°; C2-C3-N4-H21 -36°; C2-C3-P5-C6 173°; C3-P5-C6-N7 90°; P5-C6-N7-O8 130°	0.00
2	C1-C2-C3-N4 -66°; C2-C3-N4-H21 173°; C2-C3-P5-C6 -66°; C3-P5-C6-N7 -54°; P5-C6-N7-O8 76°	0.30
3	C1-C2-C3-N4 58°; C2-C3-N4-H21 26°; C2-C3-P5-C6 177°; C3-P5-C6-N7 66°; P5-C6-N7-O8 89°	0.96
4	C1-C2-C3-N4 -69°; C2-C3-N4-H21 153°; C2-C3-P5-C6 159°; C3-P5-C6-N7 74°; P5-C6-N7-O8 -78°	1.02
5	C1-C2-C3-N4 -172°; C2-C3-N4-H21 66°; C2-C3-P5-C6 174°; C3-P5-C6-N7 168°; P5-C6-N7-O8 -101°	2.05

C(=C/Cc1ccccc1)/C=N\[C@H]1CO1:

conformer	shape	relative energy (kcal/mol)
1	C1-C2-C3-C4 -112°; C2-C3-C4-C5 58°; C2-C1-C10-N11 -177°; C10-N11-C12-C13 -106°	0.00
2	C1-C2-C3-C4 118°; C2-C3-C4-C5 -68°; C2-C1-C10-N11 180°; C10-N11-C12-C13 -105°	0.01
3	C1-C2-C3-C4 118°; C2-C3-C4-C5 108°; C2-C1-C10-N11 -177°; C10-N11-C12-C13 -105°	0.05
4	C1-C2-C3-C4 112°; C2-C3-C4-C5 112°; C2-C1-C10-N11 180°; C10-N11-C12-C13 128°	0.89

C(=C\Cc1ccccc1)/C=N/[C@H]1CO1:

conformer	shape	relative energy (kcal/mol)
1	C1-C2-C3-C4 0°; C2-C3-C4-C5 87°; C2-C1-C10-N11 180°; C10-N11-C12-C13 -78°	0.00
2	C1-C2-C3-C4 -119°; C2-C3-C4-C5 -113°; C2-C1-C10-N11 -180°; C10-N11-C12-C13 -77°	0.04
3	C1-C2-C3-C4 -118°; C2-C3-C4-C5 -104°; C2-C1-C10-N11 -180°; C10-N11-C12-C13 -77°	0.09
4	C1-C2-C3-C4 122°; C2-C3-C4-C5 101°; C2-C1-C10-N11 -179°; C10-N11-C12-C13 -77°	0.13
5	C1-C2-C3-C4 121°; C2-C3-C4-C5 105°; C2-C1-C10-N11 -180°; C10-N11-C12-C13 151°	1.43

C=Cc1cc2cccc(Cl)c2[nH]1:

conformer	shape	relative energy (kcal/mol)
1	C1-C2-C3-C4 180°	0.00
2	C1-C2-C3-C4 -1°	1.43